**Enthalpies of homolysis of O=CC1CCN([N+](=O)[O-])C1, calculated (isolated molecules, 298.15 K, ±0.5 kcal/mol)**

bond  radicals formed                                   enthalpy of homolysis (kcal/mol)
N-N   O=CC1CC[N]C1 + O=[N+][O-]                         45.8
C-C   formyl radical, [CH]=O + O=[N+]([O-])N1C[CH]CC1   80.6
C-H   O=C[C]1CCN([N+](=O)[O-])C1 + hydrogen atom, [H]   88.4
C-H   O=[C]C1CCN([N+](=O)[O-])C1 + hydrogen atom, [H]   90.2
C-H   O=CC1[CH]N([N+](=O)[O-])CC1 + hydrogen atom, [H]  91.5
C-H   O=CC1C[CH]N([N+](=O)[O-])C1 + hydrogen atom, [H]  92.9
C-H   O=CC1[CH]CN([N+](=O)[O-])C1 + hydrogen atom, [H]  99.0